**Computed conformers of COc1ccc([C@H](O)CC(=O)CCN)cc1 (gas phase, atoms numbered as in the SMILES, hydrogens last, machine-learned potential, ±0.1 kcal/mol)**

conformer,shape,relative energy (kcal/mol)
1,C1-O2-C3-C4 -179°; C5-C6-C7-O8 -37°; C6-C7-O8-H23 -50°; C6-C7-C9-C10 63°; C7-C9-C10-O11 -106°; hydrogen bond O8-H···N14 1.93 Å,0.00
2,C1-O2-C3-C4 179°; C5-C6-C7-O8 142°; C6-C7-O8-H23 -50°; C6-C7-C9-C10 65°; C7-C9-C10-O11 -106°; hydrogen bond O8-H···N14 1.94 Å,0.30
3,C1-O2-C3-C4 -1°; C5-C6-C7-O8 29°; C6-C7-O8-H23 -79°; C6-C7-C9-C10 68°; C7-C9-C10-O11 29°; hydrogen bond O8-H···O11 1.94 Å,0.82
4,C1-O2-C3-C4 0°; C5-C6-C7-O8 -153°; C6-C7-O8-H23 177°; C6-C7-C9-C10 -179°; C7-C9-C10-O11 -6°; hydrogen bond O8-H···O11 2.06 Å,1.18
5,C1-O2-C3-C4 -178°; C5-C6-C7-O8 -136°; C6-C7-O8-H23 54°; C6-C7-C9-C10 -62°; C7-C9-C10-O11 -35°,1.39